Relaxed molecules: calculated positions (Å); atoms in no particular order

atom x y z
H1 0.373 2.228 4.100
H2 -1.977 0.957 -2.181
C3 0.961 0.542 -2.257
O4 1.421 -0.476 -3.107
C5 -0.025 -0.047 -0.117
C6 -0.978 -0.329 2.155
C7 2.054 -1.524 -2.392
C8 0.327 1.200 3.753
H9 -2.067 -0.744 -1.697
H10 0.655 1.354 -2.914
H11 -1.635 -1.371 0.386
H12 -2.064 0.335 0.427
H13 0.030 0.535 4.565
H14 1.355 -2.023 -1.718
N15 -0.170 0.132 -1.459
H16 -1.857 -0.631 2.730
C17 -0.620 1.078 2.595
H18 2.415 -2.235 -3.128
H19 1.743 0.872 -1.573
H20 1.313 0.880 3.412
H21 -1.230 -0.309 -3.178
H22 2.890 -1.142 -1.803
C23 -1.437 0.008 -2.159
O24 -1.089 2.045 2.033
O25 1.059 0.050 0.442
C26 -1.280 -0.379 0.672
H27 -0.167 -1.007 2.413

Bonds of each atom but hydrogen, with their lengths:
C3: O4 1.404, H10 1.088, N15 1.444, H19 1.090
O4: C3 1.404, C7 1.418
C5: N15 1.362, O25 1.223, C26 1.519
C6: H16 1.093, C17 1.517, C26 1.514, H27 1.088
C7: O4 1.418, H14 1.092, H18 1.085, H22 1.092
C8: H1 1.086, H13 1.091, C17 1.501, H20 1.091
N15: C3 1.444, C5 1.362, C23 1.453
C17: C6 1.517, C8 1.501, O24 1.213
C23: H2 1.092, H9 1.084, N15 1.453, H21 1.087
O24: C17 1.213
O25: C5 1.223
C26: C5 1.519, C6 1.514, H11 1.092, H12 1.088

Double bonds: C5=O25, C17=O24

SMILES: COCN(C)C(=O)CCC(C)=O

Atoms in the order of the SMILES: C7, O4, C3, N15, C23, C5, O25, C26, C6, C17, C8, O24


atom x y z
H1 2.662 -0.526 -1.385
H2 -0.325 1.113 0.392
C3 -1.715 -0.392 -0.101
H4 0.389 -1.371 -1.340
C5 3.507 0.674 1.148
C6 0.615 -0.457 -0.801
H7 -1.891 -1.334 -0.612
H8 -4.200 -1.763 0.141
H9 2.911 0.060 1.819
S10 2.426 1.475 -0.045
O11 3.315 2.159 -1.014
H12 -4.557 -0.435 -0.996
H13 4.009 1.467 1.698
S14 -3.067 0.265 0.771
C15 -4.405 -0.700 0.046
C16 -0.494 0.171 -0.116
H17 -5.300 -0.461 0.612
H18 4.235 0.074 0.605
C19 1.886 -0.020 -0.824

Bonds of each atom but hydrogen, with their lengths:
C3: H7 1.086, S14 1.738, C16 1.345
C5: H9 1.087, S10 1.798, H13 1.088, H18 1.089
C6: H4 1.085, C16 1.447, C19 1.344
S10: C5 1.798, O11 1.482, C19 1.770
O11: S10 1.482
S14: C3 1.738, C15 1.802
C15: H8 1.087, H12 1.086, S14 1.802, H17 1.086
C16: H2 1.084, C3 1.345, C6 1.447
C19: H1 1.083, C6 1.344, S10 1.770

Double bonds: C3=C16, C6=C19, S10=O11

SMILES: CS/C=C/C=C\[S@@](C)=O

Atoms in the order of the SMILES: C15, S14, C3, C16, C6, C19, S10, C5, O11


atom x y z
H1 -3.655 0.476 1.670
C2 0.380 0.838 -1.284
H3 0.923 1.317 -2.090
H4 0.928 -0.997 -0.315
C5 3.280 -1.205 1.052
H6 -1.472 1.579 -1.955
O7 -3.057 0.657 -0.309
C8 3.489 -0.475 -0.044
C9 -3.909 0.084 0.688
H10 1.134 0.433 0.683
H11 -3.803 -0.998 0.699
O12 2.565 0.176 -0.791
H13 4.476 -0.330 -0.458
H14 2.306 -1.364 1.485
O15 -1.323 -0.315 0.743
H16 4.131 -1.661 1.531
H17 -4.916 0.369 0.409
C18 -0.945 0.990 -1.219
C19 -1.755 0.369 -0.158
C20 1.226 0.054 -0.337

Bonds of each atom but hydrogen, with their lengths:
C2: H3 1.083, C18 1.335, C20 1.492
C5: C8 1.333, H14 1.078, H16 1.078
O7: C9 1.431, C19 1.342
C8: C5 1.333, O12 1.355, H13 1.080
C9: H1 1.087, O7 1.431, H11 1.087, H17 1.083
O12: C8 1.355, C20 1.419
O15: C19 1.211
C18: C2 1.335, H6 1.080, C19 1.472
C19: O7 1.342, O15 1.211, C18 1.472
C20: C2 1.492, H4 1.093, H10 1.092, O12 1.419

Double bonds: C2=C18, C5=C8, O15=C19

SMILES: C=COC/C=C\C(=O)OC

Atoms in the order of the SMILES: C5, C8, O12, C20, C2, C18, C19, O15, O7, C9


atom x y z
H1 0.500 1.257 -2.118
C2 1.513 -0.512 1.358
H3 1.342 -0.185 -2.719
O4 -2.343 -1.458 0.796
H5 -1.771 -2.455 -0.935
C6 2.003 0.080 2.519
C7 1.712 1.409 2.797
C8 -2.190 -1.494 -0.615
H9 -1.721 0.585 -0.798
H10 -0.876 -1.328 -3.035
H11 -0.164 2.127 0.069
C12 0.444 1.547 0.750
H13 2.087 1.871 3.698
H14 0.506 -1.494 -0.794
H15 -1.472 -1.352 1.188
H16 2.611 -0.497 3.202
C17 0.930 2.141 1.907
C18 -1.315 -0.376 -1.120
H19 -3.195 -1.416 -1.028
H20 -1.515 0.311 -3.269
H21 0.696 3.175 2.118
C22 0.200 -0.444 -0.781
C23 -0.927 -0.325 -2.612
C24 0.728 0.209 0.457
H25 1.747 -1.547 1.144
C26 0.469 0.170 -2.177

Bonds of each atom but hydrogen, with their lengths:
C2: C6 1.392, C24 1.396, H25 1.082
O4: C8 1.420, H15 0.961
C6: C2 1.392, C7 1.389, H16 1.081
C7: C6 1.389, H13 1.080, C17 1.393
C8: O4 1.420, H5 1.096, C18 1.507, H19 1.089
C12: H11 1.082, C17 1.388, C24 1.399
C17: C7 1.393, C12 1.388, H21 1.081
C18: C8 1.507, H9 1.092, C22 1.554, C23 1.542
C22: H14 1.094, C18 1.554, C24 1.496, C26 1.549
C23: H10 1.090, C18 1.542, H20 1.087, C26 1.544
C24: C2 1.396, C12 1.399, C22 1.496
C26: H1 1.089, H3 1.087, C22 1.549, C23 1.544

Aromatic bonds: C2:C6, C2:C24, C6:C7, C7:C17, C12:C17, C12:C24

SMILES: OC[C@@H]1CC[C@H]1c1ccccc1

Atoms in the order of the SMILES: O4, C8, C18, C23, C26, C22, C24, C12, C17, C7, C6, C2